**Conformers (computed, isolated molecules, atoms numbered as in the SMILES, hydrogens last, ±0.1 kcal/mol)**

C=C(C)[C@H]1N[C@H]1C#N:

{"conformer": "1", "shape": "C1-C2-C4-N5 22°", "energy_above_the_lowest_kcal_per_mol": 0.00}
{"conformer": "2", "shape": "C1-C2-C4-N5 -115°", "energy_above_the_lowest_kcal_per_mol": 1.80}

16
C=C(C)[C@H]1N[C@H]1C#N conformer 1, 0.00 kcal/mol
C -0.037 0.678 -1.707
C 0.442 0.506 -0.475
C 1.872 0.156 -0.191
C -0.416 0.653 0.730
N -1.865 0.519 0.681
C -1.077 -0.544 1.334
C -0.931 -1.815 0.670
N -0.816 -2.838 0.141
H -1.067 0.950 -1.890
H 0.601 0.558 -2.570
H 2.455 0.122 -1.108
H 2.323 0.888 0.479
H 1.935 -0.817 0.298
H -0.080 1.396 1.444
H -2.141 0.194 -0.241
H -1.199 -0.606 2.405

16
C=C(C)[C@H]1N[C@H]1C#N conformer 2, 1.80 kcal/mol
C -0.189 -1.491 0.818
C 0.306 -0.259 0.698
C 1.671 0.124 1.190
C -0.476 0.861 0.110
N -0.039 1.488 -1.147
C -1.315 0.740 -1.111
C -1.405 -0.505 -1.834
N -1.491 -1.480 -2.451
H 0.398 -2.279 1.268
H -1.178 -1.747 0.468
H 1.602 0.903 1.951
H 2.281 0.527 0.380
H 2.186 -0.732 1.619
H -0.817 1.601 0.825
H 0.661 0.890 -1.580
H -2.195 1.360 -1.203

CCO[C@H](C)[C@H]1CCSC1:

{"conformer": "1", "shape": "C1-C2-O3-C4 -179°; C2-O3-C4-C5 -80°; O3-C4-C6-C7 -177°", "energy_above_the_lowest_kcal_per_mol": 0.00}
{"conformer": "2", "shape": "C1-C2-O3-C4 179°; C2-O3-C4-C5 -84°; O3-C4-C6-C7 178°", "energy_above_the_lowest_kcal_per_mol": 0.12}
{"conformer": "3", "shape": "C1-C2-O3-C4 -176°; C2-O3-C4-C5 -76°; O3-C4-C6-C7 -60°", "energy_above_the_lowest_kcal_per_mol": 0.25}
{"conformer": "4", "shape": "C1-C2-O3-C4 -82°; C2-O3-C4-C5 -88°; O3-C4-C6-C7 178°", "energy_above_the_lowest_kcal_per_mol": 0.57}
{"conformer": "5", "shape": "C1-C2-O3-C4 -84°; C2-O3-C4-C5 -86°; O3-C4-C6-C7 -178°", "energy_above_the_lowest_kcal_per_mol": 0.92}

CC#C/C=C(/O)CCc1ccccc1:

{"conformer": "1", "shape": "C4-C5-O6-H19 1°; C4-C5-C7-C8 -107°; C5-C7-C8-C9 62°; C7-C8-C9-C10 -99°", "energy_above_the_lowest_kcal_per_mol": 0.00}
{"conformer": "2", "shape": "C4-C5-O6-H19 2°; C4-C5-C7-C8 -101°; C5-C7-C8-C9 179°; C7-C8-C9-C10 -88°", "energy_above_the_lowest_kcal_per_mol": 0.33}
{"conformer": "3", "shape": "C4-C5-O6-H19 -1°; C4-C5-C7-C8 94°; C5-C7-C8-C9 -178°; C7-C8-C9-C10 83°", "energy_above_the_lowest_kcal_per_mol": 0.37}
{"conformer": "4", "shape": "C4-C5-O6-H19 163°; C4-C5-C7-C8 -102°; C5-C7-C8-C9 -61°; C7-C8-C9-C10 -72°", "energy_above_the_lowest_kcal_per_mol": 0.51}
{"conformer": "5", "shape": "C4-C5-O6-H19 -162°; C4-C5-C7-C8 102°; C5-C7-C8-C9 62°; C7-C8-C9-C10 75°", "energy_above_the_lowest_kcal_per_mol": 0.54}

CC#C/C=C(\O)CCc1ccccc1:

{"conformer": "1", "shape": "C4-C5-O6-H19 0°; C4-C5-C7-C8 -117°; C5-C7-C8-C9 63°; C7-C8-C9-C10 -93°", "energy_above_the_lowest_kcal_per_mol": 0.00}
{"conformer": "2", "shape": "C4-C5-O6-H19 0°; C4-C5-C7-C8 115°; C5-C7-C8-C9 177°; C7-C8-C9-C10 94°", "energy_above_the_lowest_kcal_per_mol": 0.48}
{"conformer": "3", "shape": "C4-C5-O6-H19 0°; C4-C5-C7-C8 -3°; C5-C7-C8-C9 -65°; C7-C8-C9-C10 -36°", "energy_above_the_lowest_kcal_per_mol": 1.93}
{"conformer": "4", "shape": "C4-C5-O6-H19 0°; C4-C5-C7-C8 0°; C5-C7-C8-C9 180°; C7-C8-C9-C10 0°", "energy_above_the_lowest_kcal_per_mol": 2.14}

C[Si](C)(C)/C=C\[C@H](O)C=O:

{"conformer": "1", "shape": "C1-Si2-C5-C6 -179°; C5-C6-C7-O8 -136°; C6-C7-O8-H23 -124°; C6-C7-C9-O10 123°; hydrogen bond O8-H···O10 2.04 Å", "energy_above_the_lowest_kcal_per_mol": 0.00}
{"conformer": "2", "shape": "C1-Si2-C5-C6 178°; C5-C6-C7-O8 8°; C6-C7-O8-H23 -126°; C6-C7-C9-O10 126°; hydrogen bond O8-H···O10 2.02 Å", "energy_above_the_lowest_kcal_per_mol": 0.30}
{"conformer": "3", "shape": "C1-Si2-C5-C6 -64°; C5-C6-C7-O8 -128°; C6-C7-O8-H23 50°; C6-C7-C9-O10 -91°", "energy_above_the_lowest_kcal_per_mol": 3.03}
{"conformer": "4", "shape": "C1-Si2-C5-C6 -72°; C5-C6-C7-O8 18°; C6-C7-O8-H23 59°; C6-C7-C9-O10 -83°", "energy_above_the_lowest_kcal_per_mol": 3.31}
{"conformer": "5", "shape": "C1-Si2-C5-C6 -71°; C5-C6-C7-O8 16°; C6-C7-O8-H23 173°; C6-C7-C9-O10 -98°", "energy_above_the_lowest_kcal_per_mol": 3.90}

CS[C@H](C)CCC(C)(C)C:

{"conformer": "1", "shape": "C1-S2-C3-C4 73°; S2-C3-C5-C6 -57°; C3-C5-C6-C7 -179°; C5-C6-C7-C8 -180°", "energy_above_the_lowest_kcal_per_mol": 0.00}
{"conformer": "2", "shape": "C1-S2-C3-C4 -70°; S2-C3-C5-C6 -68°; C3-C5-C6-C7 -176°; C5-C6-C7-C8 63°", "energy_above_the_lowest_kcal_per_mol": 0.02}
{"conformer": "3", "shape": "C1-S2-C3-C4 -166°; S2-C3-C5-C6 -173°; C3-C5-C6-C7 175°; C5-C6-C7-C8 -64°", "energy_above_the_lowest_kcal_per_mol": 0.19}
{"conformer": "4", "shape": "C1-S2-C3-C4 -68°; S2-C3-C5-C6 -175°; C3-C5-C6-C7 172°; C5-C6-C7-C8 179°", "energy_above_the_lowest_kcal_per_mol": 0.21}
{"conformer": "5", "shape": "C1-S2-C3-C4 -68°; S2-C3-C5-C6 65°; C3-C5-C6-C7 -176°; C5-C6-C7-C8 -58°", "energy_above_the_lowest_kcal_per_mol": 0.67}